Isomers of C8H8N2 (calculated, gas phase, 298.15 K, ±0.5 kcal/mol)

isomer: ΔH relative to the lowest isomer listed (kcal/mol)
- C#Cc1ccnc(CN)c1: 37.0
- CCc1cccc(C#N)n1: 0.0
- N#CC/C=C/[C@@H]1C[C@H]1C#N: 37.8